Bond dissociation enthalpy by substituent (calculated, gas phase, 298.15 K, machine-learned potential, ±2 kJ/mol):

substituent,molecule,product,bond dissociation enthalpy (kJ/mol)
carbamoyl,CC(=O)NCC(=O)CC(N)=O,CC(=O)NC[C]=O + [CH2]C(N)=O,346.6
tert-butyl,CC(=O)NCC(=O)CC(C)(C)C,CC(=O)NC[C]=O + [CH2]C(C)(C)C,362.4
H,CC(=O)CNC(C)=O,[CH3] + CC(=O)NC[C]=O,365.6
dimethoxyphosphoryl,COP(=O)(CC(=O)CNC(C)=O)OC,[CH2]P(=O)(OC)OC + CC(=O)NC[C]=O,374.4
dimethylphosphoryl,CC(=O)NCC(=O)CP(C)(C)=O,CC(=O)NC[C]=O + [CH2]P(C)(C)=O,381.0

substituent,molecule,product,bond dissociation enthalpy (kJ/mol)
dimethylamino,CCc1ccc2cc(N(C)C)oc2c1,CCc1c[c]c2cc(N(C)C)oc2c1 + [H],473.3
cyclopropyl,CCc1ccc2cc(C3CC3)oc2c1,CCc1c[c]c2cc(C3CC3)oc2c1 + [H],473.4
amino,CCc1ccc2cc(N)oc2c1,CCc1c[c]c2cc(N)oc2c1 + [H],473.5
bromo,CCc1ccc2cc(Br)oc2c1,CCc1c[c]c2cc(Br)oc2c1 + [H],475.0
cyano,CCc1ccc2cc(C#N)oc2c1,CCc1c[c]c2cc(C#N)oc2c1 + [H],475.9

substituent,molecule,product,bond dissociation enthalpy (kJ/mol)
methyl,CCC(N)COC,CCC([NH])COC + [H],421.0
aminomethyl,COCC(N)CCN,COCC([NH])CCN + [H],422.1
methylsulfonyl,COCC(N)CS(C)(=O)=O,COCC([NH])CS(C)(=O)=O + [H],422.6
dimethylphosphino,COCC(N)CP(C)C,COCC([NH])CP(C)C + [H],423.9
chloro,COCC(N)CCl,COCC([NH])CCl + [H],428.4